Computed enthalpies of homolysis (isolated molecules, 298.15 K, ±0.5 kcal/mol):

NCOC(=O)CBr

bond	radicals formed	enthalpy of homolysis (kcal/mol)
C-Br	[CH2]C(=O)OCN + bromine atom, [Br]	63.1
C-C	NCO[C]=O + [CH2]Br	88.0
C-O	[CH2]N + [O]C(=O)CBr	88.0
C-N	amino radical, [NH2] + [CH2]OC(=O)CBr	91.1
C-H	NCOC(=O)[CH]Br + hydrogen atom, [H]	93.2
C-H	N[CH]OC(=O)CBr + hydrogen atom, [H]	97.0
C-O	NC[O] + O=[C]CBr	97.2
N-H	[NH]COC(=O)CBr + hydrogen atom, [H]	104.2

NCOC(=O)CC(N)=O

bond	radicals formed	enthalpy of homolysis (kcal/mol)
C-C	[CH2]C(=O)OCN + N[C]=O	84.4
C-C	NCO[C]=O + [CH2]C(N)=O	89.6
C-O	[CH2]N + NC(=O)CC([O])=O	89.8
C-N	amino radical, [NH2] + [CH2]OC(=O)CC(N)=O	91.3
C-H	NCOC(=O)[CH]C(N)=O + hydrogen atom, [H]	92.9
C-H	N[CH]OC(=O)CC(N)=O + hydrogen atom, [H]	97.0
C-O	NC[O] + NC(=O)C[C]=O	100.8
C-N	NCOC(=O)C[C]=O + amino radical, [NH2]	101.8
N-H	[NH]COC(=O)CC(N)=O + hydrogen atom, [H]	104.4
N-H	[NH]C(=O)CC(=O)OCN + hydrogen atom, [H]	115.4